# Conformers of C[C@@H]1C[C@@H](S(C)(=O)=O)S1 (computed, isolated molecules, atoms numbered as in the SMILES, hydrogens last, ±0.4 kJ/mol)

| conformer | shape | energy above the lowest (kJ/mol) |
| --- | --- | --- |
| 1 | C3-C4-S5-C6 163° | 0.0 |
| 2 | C3-C4-S5-C6 56° | 6.0 |
| 3 | C3-C4-S5-C6 -77° | 7.6 |